## Calculated bonds broken and formed (isolated molecules, 298.15 K, bond dissociation enthalpies in kcal/mol, ±0.5 kcal/mol)

CC(C)C1CCNC1 + S -> CC(C)S + C1CCNC1: ΔH 5.0 kcal/mol
  broken: C-C in CC(C)C1CCNC1 85.1, S-H in S 90.9
  formed: C-S in CC(C)S 73.7, C-H in C1CCNC1 97.3